Calculated interaction energies (gas phase, molecules kept rigid in the shapes that they have in contact, zero with the same shapes far apart, ±0.004 eV):

OCC[C@@H](O)S and hydrogen bromide (Br), O···Br:

{"distance_angstrom": 2.81, "energy_ev": -0.151}
{"distance_angstrom": 3.01, "energy_ev": -0.311}
{"distance_angstrom": 3.21, "energy_ev": -0.346}
{"distance_angstrom": 3.41, "energy_ev": -0.325}
{"distance_angstrom": 3.61, "energy_ev": -0.283}
{"distance_angstrom": 3.91, "energy_ev": -0.212}
{"distance_angstrom": 4.21, "energy_ev": -0.152}
{"distance_angstrom": 4.71, "energy_ev": -0.082}
{"distance_angstrom": 5.21, "energy_ev": -0.043}
{"distance_angstrom": 6.21, "energy_ev": -0.012}
{"distance_angstrom": 7.21, "energy_ev": -0.003}
{"distance_angstrom": 9.21, "energy_ev": 0.000}

N#CC/C=N/N and dimethyl sulfide (CSC), H···S:

{"distance_angstrom": 2.33, "energy_ev": -0.110}
{"distance_angstrom": 2.53, "energy_ev": -0.204}
{"distance_angstrom": 2.73, "energy_ev": -0.225}
{"distance_angstrom": 2.93, "energy_ev": -0.212}
{"distance_angstrom": 3.13, "energy_ev": -0.186}
{"distance_angstrom": 3.43, "energy_ev": -0.143}
{"distance_angstrom": 3.73, "energy_ev": -0.105}
{"distance_angstrom": 4.23, "energy_ev": -0.062}
{"distance_angstrom": 4.73, "energy_ev": -0.038}
{"distance_angstrom": 5.73, "energy_ev": -0.015}
{"distance_angstrom": 6.73, "energy_ev": -0.007}
{"distance_angstrom": 8.73, "energy_ev": -0.002}

pyrrole (c1cc[nH]c1) and hydroxylamine (NO), H···N:

{"distance_angstrom": 1.66, "energy_ev": -0.088}
{"distance_angstrom": 1.86, "energy_ev": -0.262}
{"distance_angstrom": 2.06, "energy_ev": -0.300}
{"distance_angstrom": 2.26, "energy_ev": -0.279}
{"distance_angstrom": 2.46, "energy_ev": -0.239}
{"distance_angstrom": 2.76, "energy_ev": -0.175}
{"distance_angstrom": 3.06, "energy_ev": -0.124}
{"distance_angstrom": 3.56, "energy_ev": -0.069}
{"distance_angstrom": 4.06, "energy_ev": -0.040}
{"distance_angstrom": 5.06, "energy_ev": -0.015}
{"distance_angstrom": 6.06, "energy_ev": -0.007}
{"distance_angstrom": 8.06, "energy_ev": -0.002}

C#C[C@@H](C)C=O and methane (C), C···C:

{"distance_angstrom": 3.40, "energy_ev": -0.027}
{"distance_angstrom": 3.60, "energy_ev": -0.054}
{"distance_angstrom": 3.80, "energy_ev": -0.060}
{"distance_angstrom": 4.00, "energy_ev": -0.057}
{"distance_angstrom": 4.20, "energy_ev": -0.049}
{"distance_angstrom": 4.50, "energy_ev": -0.038}
{"distance_angstrom": 4.80, "energy_ev": -0.027}
{"distance_angstrom": 5.30, "energy_ev": -0.016}
{"distance_angstrom": 5.80, "energy_ev": -0.009}
{"distance_angstrom": 6.80, "energy_ev": -0.004}
{"distance_angstrom": 7.80, "energy_ev": -0.002}
{"distance_angstrom": 9.80, "energy_ev": 0.000}